Computed electron affinities of radicals (isolated molecules, 298.15 K, ±3 kJ/mol):

radical: anion, electron affinity (kJ/mol)
- C#Cc1cc(C=Nc2nncs2)ccc1SC(=O)NC1=CC=C[N]1: C#Cc1cc(C=Nc2nncs2)ccc1SC(=O)Nc1ccc[n-]1, 241.8
- C#Cc1cc(C=Nc2nncs2)ccc1SC(=O)[N]c1ccc[nH]1: C#Cc1cc(C=Nc2nncs2)ccc1SC(=O)[N-]c1ccc[nH]1, 268.5